**Electron affinities of radicals, computed (isolated molecules, 298.15 K, ±0.5 kcal/mol)**

radical	anion	electron affinity (kcal/mol)
C[C](OC(C)=O)S(C)=O	CC(=O)O[C-](C)S(C)=O	39.4
[CH2]C(=O)OC(C)N	[CH2-]C(=O)OC(C)N	41.2
[CH2]C(=O)OC(C)CCF	[CH2-]C(=O)OC(C)CCF	45.6
[CH2]C(=O)OC(C)P(C)C	[CH2-]C(=O)OC(C)P(C)C	45.8
[CH2]C(=O)OC(C)CS	[CH2-]C(=O)OC(C)CS	46.1
[CH2]S(=O)C(C)OC(C)=O	[CH2-]S(=O)C(C)OC(C)=O	46.5
CC(=O)OC(C)CC[O]	CC(=O)OC(C)CC[O-]	46.7
[CH2]C(=O)OC(C)CCl	[CH2-]C(=O)OC(C)CCl	47.2
[CH2]C(=O)OC(C)CCO	[CH2-]C(=O)OC(C)CCO	50.3
CC(=O)OC(C)C[S]	CC(=O)OC(C)C[S-]	52.2
[CH2]C(=O)OC(C)S(C)=O	[CH2-]C(=O)OC(C)S(C)=O	55.9